# Dog cut from magnesium oxide, Mg22O22, heated, 1.5 ps at each temperature, calculated

temperature (K),bonds left from before heating,pieces,outcome
300,100%,1,holds its shape
700,100%,1,holds its shape
1100,99%,1,holds its shape
1600,95%,1,holds its shape
2200,98%,1,holds its shape

Relaxed (Å):
O (-6.01, -2.04, 1.27); Mg (-5.94, -0.15, 1.18); Mg (-5.90, -2.12, -0.69); O (-5.97, 0.07, -0.73); O (-5.79, -2.11, -2.64); Mg (-3.83, -2.09, -2.57); O (-3.92, -2.13, -0.57); Mg (-4.06, -2.02, 1.42); Mg (-5.72, -0.22, -2.60); O (-3.82, 0.01, -2.67); Mg (-3.94, 0.06, -0.61); O (-4.05, 0.08, 1.45); O (-1.87, -2.14, -2.54); Mg (-1.99, -2.13, -0.46); O (-2.11, -2.06, 1.62); Mg (-1.88, -0.10, -2.51); O (-1.99, 0.08, -0.50); Mg (-2.11, -0.03, 1.52); Mg (0.07, -2.04, -2.37); O (-0.05, -2.14, -0.35); Mg (-0.15, -1.98, 1.66); O (0.08, -0.00, -2.46); Mg (-0.06, 0.06, -0.39); O (-0.16, 0.07, 1.69); O (2.03, -2.12, -2.28); Mg (1.89, -2.08, -0.24); O (1.80, -2.04, 1.80); Mg (2.02, -0.07, -2.26); O (1.88, 0.04, -0.28); Mg (1.79, -0.02, 1.71); O (5.29, -2.12, -3.27); Mg (3.93, -2.52, -2.07); O (3.90, -2.07, -0.17); Mg (3.75, -2.10, 1.80); Mg (5.16, -0.33, -3.20); O (3.92, 0.48, -2.11); Mg (3.83, -0.02, -0.20); O (3.77, 0.17, 1.77); O (5.06, -2.02, 3.15); Mg (6.46, -2.00, 4.37); Mg (5.07, -0.08, 3.11); O (6.45, 0.19, 4.32); O (7.87, -1.97, 5.60); Mg (7.80, -0.17, 5.50)